Effects of one substituent (computed, isolated molecules, 298.15 K, from a machine-learned potential, ±0.4 kcal/mol):

Bond dissociation enthalpy:

| substituent | molecule | product | bond dissociation enthalpy (kcal/mol) |
| --- | --- | --- | --- |
| carbamoyl | NC(=O)c1ccc(N)[nH]1 | NC(=O)c1[c]cc(N)[nH]1 + [H] | 118.4 |
| tert-butyl | CC(C)(C)c1ccc(N)[nH]1 | CC(C)(C)c1[c]cc(N)[nH]1 + [H] | 118.4 |
| isopropyl | CC(C)c1ccc(N)[nH]1 | CC(C)c1[c]cc(N)[nH]1 + [H] | 118.5 |
| isopropenyl | C=C(C)c1ccc(N)[nH]1 | C=C(C)c1[c]cc(N)[nH]1 + [H] | 118.7 |
| ethyl | CCc1ccc(N)[nH]1 | CCc1[c]cc(N)[nH]1 + [H] | 118.8 |
| H | Nc1ccc[nH]1 | Nc1c[c]c[nH]1 + [H] | 118.8 |
| hydroxymethyl | Nc1ccc(CO)[nH]1 | Nc1c[c]c(CO)[nH]1 + [H] | 118.9 |
| amino | Nc1ccc(N)[nH]1 | Nc1[c]cc(N)[nH]1 + [H] | 118.9 |
| acetamido | CC(=O)Nc1ccc(N)[nH]1 | CC(=O)Nc1[c]cc(N)[nH]1 + [H] | 119.5 |
| mercapto | Nc1ccc(S)[nH]1 | Nc1c[c]c(S)[nH]1 + [H] | 119.5 |
| hydroxy | Nc1ccc(O)[nH]1 | Nc1c[c]c(O)[nH]1 + [H] | 119.8 |
| methoxycarbonyl | COC(=O)c1ccc(N)[nH]1 | COC(=O)c1[c]cc(N)[nH]1 + [H] | 119.9 |
| bromo | Nc1ccc(Br)[nH]1 | Nc1c[c]c(Br)[nH]1 + [H] | 120.1 |
| cyano | N#Cc1ccc(N)[nH]1 | N#Cc1[c]cc(N)[nH]1 + [H] | 120.2 |
| nitro | Nc1ccc([N+](=O)[O-])[nH]1 | Nc1c[c]c([N+](=O)[O-])[nH]1 + [H] | 121.4 |

Deprotonation enthalpy:

| substituent | molecule | product | deprotonation enthalpy (kcal/mol) |
| --- | --- | --- | --- |
| carboxy | O=C(O)CSC[N+](=O)[O-] | O=C(O)CS[CH-][N+](=O)[O-] | 331.2 |
| carbamoyl | NC(=O)CSC[N+](=O)[O-] | NC(=O)CS[CH-][N+](=O)[O-] | 331.8 |
| methylsulfonyl | CS(=O)(=O)CSC[N+](=O)[O-] | CS(=O)(=O)CS[CH-][N+](=O)[O-] | 333.2 |
| acetamido | CC(=O)NCSC[N+](=O)[O-] | CC(=O)NCS[CH-][N+](=O)[O-] | 334.5 |
| cyano | N#CCSC[N+](=O)[O-] | N#CCS[CH-][N+](=O)[O-] | 335.0 |
| methylsulfinyl | CS(=O)CSC[N+](=O)[O-] | CS(=O)CS[CH-][N+](=O)[O-] | 336.1 |
| hydroxymethyl | O=[N+]([O-])CSCCO | O=[N+]([O-])[CH-]SCCO | 336.5 |
| hydroxy | O=[N+]([O-])CSCO | O=[N+]([O-])[CH-]SCO | 337.0 |
| trifluoromethyl | O=[N+]([O-])CSCC(F)(F)F | O=[N+]([O-])[CH-]SCC(F)(F)F | 338.3 |
| formyl | O=CCSC[N+](=O)[O-] | O=CCS[CH-][N+](=O)[O-] | 338.5 |
| acetyl | CC(=O)CSC[N+](=O)[O-] | CC(=O)CS[CH-][N+](=O)[O-] | 338.5 |
| bromo | O=[N+]([O-])CSCBr | O=[N+]([O-])[CH-]SCBr | 339.0 |
| phenoxy | O=[N+]([O-])CSCOc1ccccc1 | O=[N+]([O-])[CH-]SCOc1ccccc1 | 339.3 |
| chloro | O=[N+]([O-])CSCCl | O=[N+]([O-])[CH-]SCCl | 339.9 |
| mercapto | O=[N+]([O-])CSCS | O=[N+]([O-])[CH-]SCS | 340.7 |
| methoxycarbonyl | COC(=O)CSC[N+](=O)[O-] | COC(=O)CS[CH-][N+](=O)[O-] | 341.2 |
| fluoro | O=[N+]([O-])CSCF | O=[N+]([O-])[CH-]SCF | 341.4 |
| acetoxy | CC(=O)OCSC[N+](=O)[O-] | CC(=O)OCS[CH-][N+](=O)[O-] | 341.7 |
| aminomethyl | NCCSC[N+](=O)[O-] | NCCS[CH-][N+](=O)[O-] | 342.3 |
| ethynyl | C#CCSC[N+](=O)[O-] | C#CCS[CH-][N+](=O)[O-] | 342.7 |
| amino | NCSC[N+](=O)[O-] | NCS[CH-][N+](=O)[O-] | 342.7 |
| phenyl | O=[N+]([O-])CSCc1ccccc1 | O=[N+]([O-])[CH-]SCc1ccccc1 | 342.8 |
| benzyl | O=[N+]([O-])CSCCc1ccccc1 | O=[N+]([O-])[CH-]SCCc1ccccc1 | 343.3 |
| methylthio | CSCSC[N+](=O)[O-] | CSCS[CH-][N+](=O)[O-] | 344.2 |
| methoxy | COCSC[N+](=O)[O-] | COCS[CH-][N+](=O)[O-] | 344.7 |
| isopropyl | CC(C)CSC[N+](=O)[O-] | CC(C)CS[CH-][N+](=O)[O-] | 345.2 |
| cyclopropyl | O=[N+]([O-])CSCC1CC1 | O=[N+]([O-])[CH-]SCC1CC1 | 345.3 |
| vinyl | C=CCSC[N+](=O)[O-] | C=CCS[CH-][N+](=O)[O-] | 345.3 |
| tert-butyl | CC(C)(C)CSC[N+](=O)[O-] | CC(C)(C)CS[CH-][N+](=O)[O-] | 345.3 |
| ethyl | CCCSC[N+](=O)[O-] | CCCS[CH-][N+](=O)[O-] | 345.6 |
| dimethylamino | CN(C)CSC[N+](=O)[O-] | CN(C)CS[CH-][N+](=O)[O-] | 345.7 |
| methyl | CCSC[N+](=O)[O-] | CCS[CH-][N+](=O)[O-] | 345.9 |
| H | CSC[N+](=O)[O-] | CS[CH-][N+](=O)[O-] | 346.5 |